Geometry, computed (gas phase, Å, at the energy minimum)

48
C18H26N2O2
H -1.9078 -4.9062 -1.8468
H -1.2907 -0.3042 -1.9236
C -0.5781 1.0923 1.9593
H -1.3502 2.8217 0.8689
C -1.4805 2.3353 1.8346
H 2.0977 -2.3616 -2.9357
H -2.1184 -0.3037 2.5657
H -1.3828 0.2286 0.1786
C 1.7970 1.5940 0.2454
H -2.1720 -2.7366 -3.0007
H 2.3763 2.1611 -0.4866
H 1.3244 0.9392 2.9998
H 1.4952 0.8822 -2.2728
C -0.1903 -0.9659 -3.6399
H -0.5230 -0.6669 3.2428
H -0.7908 4.2613 2.5815
H 0.9823 3.3487 1.1698
H 1.2411 -0.6049 -1.3956
H 2.1779 -4.5354 -1.7605
C 1.2259 -4.1111 -2.0531
O 1.2448 -1.2635 1.3447
N 0.1432 -4.8236 -1.7301
H -1.7867 3.3848 3.7372
C -1.0372 -4.3146 -2.0995
C -0.4655 0.0657 -2.5353
H 0.8504 3.2702 3.8694
C -1.0184 3.2663 2.9735
H -0.7995 1.0009 -2.9903
H -1.0120 -0.9576 -4.3570
C -0.3901 0.3712 0.6093
H -0.1354 -2.8145 0.4028
C 1.5247 2.4478 1.4739
C 0.4898 1.1435 -0.4009
C -0.0539 -2.3440 -3.0591
H -2.5315 2.0625 1.9244
H 2.3875 0.7179 0.5204
C 0.7059 1.7082 2.5338
H -1.4615 0.6740 3.8880
C -1.2079 0.1378 2.9762
H -0.0711 2.0414 -0.6836
H 0.7190 -0.6937 -4.1797
C 1.1793 -2.8881 -2.7129
N 0.1602 2.6005 3.5586
C -1.1832 -3.0998 -2.7531
O -0.5982 -1.9712 0.2918
C 0.1926 -1.0115 0.8125
H 2.4607 2.7840 1.9257
C 0.7608 0.3379 -1.6717

Structure: C[C@@]12CCN[C@@H]1CC[C@@H](CCCc1ccncc1)[C@H]2C(=O)O

15
C4H9NO
O 1.3085 1.3266 0.4035
H -2.2008 -0.1351 -0.3627
H -1.4857 1.1553 0.5955
H 2.1479 1.6847 0.1089
N 1.0668 0.2875 -0.5852
C -0.2740 0.5733 -1.1075
C -0.5104 -0.7692 0.9014
C 0.8481 -0.9331 0.1990
C -1.2630 0.2567 0.0258
H -0.3144 1.5976 -1.4645
H -0.3732 -0.3855 1.9090
H 0.8218 -1.7548 -0.5176
H -1.0362 -1.7192 0.9738
H -0.4201 -0.0998 -1.9533
H 1.6846 -1.0849 0.8740

Structure: ON1CCCC1

16
C4H10OSi
H -1.2706 2.8283 -0.5102
C 0.7450 -2.1715 0.9428
H -1.8400 0.5843 0.3311
H 1.0976 -0.3318 -1.6122
H 1.7808 -1.9293 0.6942
O -0.0802 -2.1247 -0.2071
H -1.1252 -1.1142 -2.2055
H -0.2108 1.9480 1.5845
H 0.3957 -1.4752 1.7072
C -0.8613 0.6719 -0.1235
H 0.1125 2.1592 -1.4842
H 0.7091 -3.1809 1.3434
C 0.1190 1.5430 0.6400
H 1.1672 1.2813 0.6004
C -0.5109 2.0684 -0.6057
Si -0.2280 -0.7567 -1.0952

Structure: CO[SiH2]C1CC1

23
C10H11NO
C 0.6506 -1.1055 0.0942
H 1.0237 -0.1916 -3.0638
C -0.2741 -0.9539 1.1394
H -1.0170 -0.6631 3.6720
N -1.2286 -0.0474 1.1628
H 2.0098 -1.3124 -2.1392
C -1.3057 0.7827 0.1002
H -0.5577 1.4106 -1.8016
H 2.1991 1.7421 -1.9752
C -2.3507 1.7665 0.1271
C -3.2187 2.6044 0.1196
H 3.3419 0.6886 -2.8117
C 1.5525 -0.3232 -2.1188
H 1.3990 -1.8827 0.1558
C -0.4422 0.7187 -0.9795
C 0.5681 -0.2536 -0.9869
C -1.0939 -1.6535 3.2298
H 3.1883 0.6145 -1.0537
H -3.9865 3.3374 0.1223
H -2.1089 -1.7972 2.8668
O -0.1517 -1.8085 2.1703
H -0.8342 -2.4176 3.9540
C 2.6370 0.7449 -1.9839

Structure: C#Cc1cc(CC)cc(OC)n1